Electron affinities of radicals, calculated (isolated molecules, 298.15 K, ±0.5 kcal/mol):

radical: anion; electron affinity (kcal/mol)
[NH]C(=O)C1CCCC1C=O: [NH-]C(=O)C1CCCC1C=O; 73.6
NC(=O)[C]1CCCC1C=O: NC(=O)[C-]1CCCC1C=O; 40.1
NC(=O)C1CCC[C]1C=O: NC(=O)C1CCC[C-]1C=O; 51.4